**Computed deprotonation enthalpies of CS(=O)(=O)c1ccc(CN)cn1 (gas phase, 298.15 K, from a machine-learned potential, ±2 kJ/mol)**

| ion formed | atom | deprotonation enthalpy (kJ/mol) |
| --- | --- | --- |
| [CH2-]S(=O)(=O)c1ccc(CN)cn1 | C | 1520 |
| CS(=O)(=O)c1ccc(C[NH-])cn1 | N | 1571 |